Conformers of O=CC(=O)/C=C\[C@H](O)c1ccco1 (calculated, gas phase, atoms numbered as in the SMILES, hydrogens last, machine-learned potential, ±0.4 kJ/mol)

conformer: shape | relative energy (kJ/mol)
1: O1-C2-C3-O4 176°; C2-C3-C5-C6 -167°; C5-C6-C7-O8 -68°; C6-C7-O8-H18 74°; C6-C7-C9-C10 128°; hydrogen bond O8-H···O4 1.98 Å | 0.00
2: O1-C2-C3-O4 178°; C2-C3-C5-C6 -164°; C5-C6-C7-O8 -71°; C6-C7-O8-H18 74°; C6-C7-C9-C10 128°; hydrogen bond O8-H···O4 2.00 Å | 0.04
3: O1-C2-C3-O4 -176°; C2-C3-C5-C6 171°; C5-C6-C7-O8 -147°; C6-C7-O8-H18 -84°; C6-C7-C9-C10 -109° | 1.84
4: O1-C2-C3-O4 180°; C2-C3-C5-C6 174°; C5-C6-C7-O8 45°; C6-C7-O8-H18 -59°; C6-C7-C9-C10 121°; hydrogen bond O8-H···O4 1.80 Å | 3.61
5: O1-C2-C3-O4 -178°; C2-C3-C5-C6 167°; C5-C6-C7-O8 51°; C6-C7-O8-H18 -60°; C6-C7-C9-C10 124°; hydrogen bond O8-H···O4 1.82 Å | 3.62